## Calculated enthalpies of isomers (gas phase, 298.15 K)

### C5H4BrN3O3 (±0.9 kJ/mol)

{"isomer": "O=C/C(Cc1nc(Br)no1)=N/O", "enthalpy_above_the_lowest_of_these_kj_per_mol": 0.0}
{"isomer": "O=C/C(Cc1nc(Br)no1)=N\\O", "enthalpy_above_the_lowest_of_these_kj_per_mol": 14.9}

### C5H10ClNOS (±1.7 kJ/mol)

{"isomer": "CSC[C@H](Cl)NC(C)=O", "enthalpy_above_the_lowest_of_these_kj_per_mol": 0.0}
{"isomer": "CC(=O)NCC[C@H](S)Cl", "enthalpy_above_the_lowest_of_these_kj_per_mol": 1.2}
{"isomer": "CSCC(=N)OCCCl", "enthalpy_above_the_lowest_of_these_kj_per_mol": 81.4}
{"isomer": "CSN1CCO[C@H](Cl)C1", "enthalpy_above_the_lowest_of_these_kj_per_mol": 139.1}

### C8H14N2O (±0.9 kJ/mol)

{"isomer": "C=C[C@H](N/C=C/CC)C(N)=O", "enthalpy_above_the_lowest_of_these_kj_per_mol": 0.0}
{"isomer": "C=C[C@H](N/C=C\\CC)C(N)=O", "enthalpy_above_the_lowest_of_these_kj_per_mol": 4.4}

### C13H11F (±3 kJ/mol)

{"isomer": "FCc1ccc(-c2ccccc2)cc1", "enthalpy_above_the_lowest_of_these_kj_per_mol": 0.0}
{"isomer": "C#C[C@H]1C[C@@H]1/C=C/c1ccc(F)cc1", "enthalpy_above_the_lowest_of_these_kj_per_mol": 297.8}

### C6H8N2O2 (±0.8 kJ/mol)

{"isomer": "CC(=O)N/C=C\\OCC#N", "enthalpy_above_the_lowest_of_these_kj_per_mol": 0.0}
{"isomer": "CC(=O)N/C=C/OCC#N", "enthalpy_above_the_lowest_of_these_kj_per_mol": 12.9}

### C12H14O4S (±1.1 kJ/mol)

{"isomer": "CS(=O)(=O)[C@H]1C(=O)OC[C@@H]1Cc1ccccc1", "enthalpy_above_the_lowest_of_these_kj_per_mol": 0.0}
{"isomer": "CS(=O)(=O)[C@H]1C(=O)OC[C@H]1Cc1ccccc1", "enthalpy_above_the_lowest_of_these_kj_per_mol": 7.4}